Computed bond dissociation enthalpy by substituent (gas phase, 298.15 K, from a machine-learned potential, ±0.5 kcal/mol)

| substituent | molecule | product | bond dissociation enthalpy (kcal/mol) |
| --- | --- | --- | --- |
| 2-furyl | COc1ccc(CC#Cc2ccco2)cc1 | COc1ccc([CH]C#Cc2ccco2)cc1 + [H] | 75.6 |
| 2-thienyl | COc1ccc(CC#Cc2cccs2)cc1 | COc1ccc([CH]C#Cc2cccs2)cc1 + [H] | 75.7 |
| cyclopropyl | COc1ccc(CC#CC2CC2)cc1 | COc1ccc([CH]C#CC2CC2)cc1 + [H] | 77.5 |
| methylsulfinyl | COc1ccc(CC#CS(C)=O)cc1 | COc1ccc([CH]C#CS(C)=O)cc1 + [H] | 77.7 |
| H | C#CCc1ccc(OC)cc1 | C#C[CH]c1ccc(OC)cc1 + [H] | 78.2 |
| 2-oxopropyl | COc1ccc(CC#CCC(C)=O)cc1 | COc1ccc([CH]C#CCC(C)=O)cc1 + [H] | 78.7 |

| substituent | molecule | product | bond dissociation enthalpy (kcal/mol) |
| --- | --- | --- | --- |
| vinyl | C=CCC(O)CS | [CH2]C=C + O[CH]CS | 71.6 |
| phenyl | OC(CS)Cc1ccccc1 | O[CH]CS + [CH2]c1ccccc1 | 74.6 |
| ethynyl | C#CCC(O)CS | C#C[CH2] + O[CH]CS | 75.6 |
| dimethylamino | CN(C)CC(O)CS | [CH2]N(C)C + O[CH]CS | 79.1 |
| cyano | N#CCC(O)CS | [CH2]C#N + O[CH]CS | 79.5 |
| formyl | O=CCC(O)CS | [CH2]C=O + O[CH]CS | 79.7 |
| mercapto | OC(CS)CS | O[CH]CS + [CH2]S | 80.4 |
| acetamido | CC(=O)NCC(O)CS | [CH2]NC(C)=O + O[CH]CS | 81.3 |
| carboxy | O=C(O)CC(O)CS | [CH2]C(=O)O + O[CH]CS | 82.6 |
| methoxy | COCC(O)CS | [CH2]OC + O[CH]CS | 83.0 |
| methoxycarbonyl | COC(=O)CC(O)CS | [CH2]C(=O)OC + O[CH]CS | 83.4 |
| hydroxy | OCC(O)CS | [CH2]O + O[CH]CS | 84.6 |
| chloro | OC(CS)CCl | O[CH]CS + [CH2]Cl | 84.8 |
| carbamoyl | NC(=O)CC(O)CS | [CH2]C(N)=O + O[CH]CS | 85.2 |
| methyl | CCC(O)CS | [CH2]C + O[CH]CS | 85.7 |
| isopropyl | CC(C)CC(O)CS | [CH2]C(C)C + O[CH]CS | 86.1 |
| hydroxymethyl | OCCC(O)CS | [CH2]CO + O[CH]CS | 86.8 |
| fluoro | OC(CF)CS | O[CH]CS + [CH2]F | 87.2 |
| benzyl | OC(CS)CCc1ccccc1 | O[CH]CS + [CH2]Cc1ccccc1 | 87.5 |
| aminomethyl | NCCC(O)CS | [CH2]CN + O[CH]CS | 88.5 |

| substituent | molecule | product | bond dissociation enthalpy (kcal/mol) |
| --- | --- | --- | --- |
| vinyl | C=CCNC(=O)CF | C=C[CH]NC(=O)CF + [H] | 79.7 |
| formyl | O=CCNC(=O)CF | O=C[CH]NC(=O)CF + [H] | 81.0 |
| propynyl | CC#CCNC(=O)CF | CC#C[CH]NC(=O)CF + [H] | 82.4 |
| acetyl | CC(=O)CNC(=O)CF | CC(=O)[CH]NC(=O)CF + [H] | 82.6 |
| phenyl | O=C(CF)NCc1ccccc1 | O=C(CF)N[CH]c1ccccc1 + [H] | 82.7 |
| methoxycarbonyl | COC(=O)CNC(=O)CF | COC(=O)[CH]NC(=O)CF + [H] | 85.1 |
| trimethylsilyl | C[Si](C)(C)CNC(=O)CF | C[Si](C)(C)[CH]NC(=O)CF + [H] | 89.0 |
| acetamido | CC(=O)NCNC(=O)CF | CC(=O)N[CH]NC(=O)CF + [H] | 91.6 |
| methylthio | CSCNC(=O)CF | CS[CH]NC(=O)CF + [H] | 91.6 |
| aminomethyl | NCCNC(=O)CF | NC[CH]NC(=O)CF + [H] | 92.6 |
| cyclopropyl | O=C(CF)NCC1CC1 | O=C(CF)N[CH]C1CC1 + [H] | 92.6 |
| hydroxy | O=C(CF)NCO | O=C(CF)N[CH]O + [H] | 92.8 |
| dimethylamino | CN(C)CNC(=O)CF | CN(C)[CH]NC(=O)CF + [H] | 92.9 |
| benzyl | O=C(CF)NCCc1ccccc1 | O=C(CF)N[CH]Cc1ccccc1 + [H] | 93.6 |
| methylsulfonyl | CS(=O)(=O)CNC(=O)CF | CS(=O)(=O)[CH]NC(=O)CF + [H] | 93.8 |
| H | CNC(=O)CF | [CH2]NC(=O)CF + [H] | 93.9 |
| tert-butyl | CC(C)(C)CNC(=O)CF | CC(C)(C)[CH]NC(=O)CF + [H] | 94.8 |
| chloro | O=C(CF)NCCl | O=C(CF)N[CH]Cl + [H] | 94.9 |
| bromo | O=C(CF)NCBr | O=C(CF)N[CH]Br + [H] | 95.9 |
| acetoxy | CC(=O)OCNC(=O)CF | CC(=O)O[CH]NC(=O)CF + [H] | 98.5 |